Computed proton affinities (isolated molecules, 298.15 K, ±0.5 kcal/mol)

COC(=O)C1CCCCC1C#N:

ion formed: atom; proton affinity (kcal/mol)
COC(=O)C1CCCCC1C#[NH+]: N; 200.2
COC(=[OH+])C1CCCCC1C#N: O; 200.0
C[OH+]C(=O)C1CCCCC1C#N: O; 184.4

CC(C)(S)CF:

CC(C)([SH2+])CF: S; 191.2

C#CCOc1cccc([N+](=O)[O-])c1:

C#CC[OH+]c1cccc([N+](=O)[O-])c1: O; 178.2

Oc1cncc(Cl)c1:

Oc1c[nH+]cc(Cl)c1: N; 217.0
[OH2+]c1cncc(Cl)c1: O; 166.5

NC(C(=O)O)C(=O)OCC(F)(F)F:

[NH3+]C(C(=O)O)C(=O)OCC(F)(F)F: N; 211.5
NC(C(=O)OCC(F)(F)F)C(O)=[OH+]: O; 199.8
NC(C(=O)O)C(=[OH+])OCC(F)(F)F: O; 195.4

NCCC=Cc1cccc(Cl)c1:

[NH3+]CCC=Cc1cccc(Cl)c1: N; 222.3

O=C1CC(=O)N(CCO)C(=O)N1:

O=C1CC(=O)N(CCO)C(=[OH+])N1: O; 206.0
O=C1CC(=[OH+])N(CCO)C(=O)N1: O; 205.1
O=C1CC(=[OH+])NC(=O)N1CCO: O; 193.6

CC#CCC(=O)CB(O)O:

CC#CCC(=[OH+])CB(O)O: O; 204.9

CC(=O)OCC(O)C(O)c1ccc(C#N)cc1:

CC(=[OH+])OCC(O)C(O)c1ccc(C#N)cc1: O; 205.9
CC(=O)OCC(O)C(O)c1ccc(C#[NH+])cc1: N; 198.5
CC(=O)[OH+]CC(O)C(O)c1ccc(C#N)cc1: O; 191.0

O=C=CC=CCC(=O)O:

O=C=CC=CCC(O)=[OH+]: O; 197.5